Enthalpies of homolysis of COC(N)C(=O)OCO, calculated (isolated molecules, 298.15 K, ±2 kJ/mol):

bond,radicals formed,enthalpy of homolysis (kJ/mol)
C-O,methyl radical ([CH3]) + NC([O])C(=O)OCO,357.9
C-O,methoxy radical (C[O]) + N[CH]C(=O)OCO,285.9
C-N,CO[CH]C(=O)OCO + amino radical ([NH2]),329.9
C-C,CO[CH]N + O=[C]OCO,364.1
C-O,COC(N)[C]=O + [O]CO,410.8
C-O,COC(N)C([O])=O + [CH2]O,393.1
C-O,[CH2]OC(=O)C(N)OC + hydroxyl radical ([OH]),422.6
C-H,[CH2]OC(N)C(=O)OCO + hydrogen atom ([H]),405.5
C-H,CO[C](N)C(=O)OCO + hydrogen atom ([H]),339.1
N-H,COC([NH])C(=O)OCO + hydrogen atom ([H]),434.8
C-H,COC(N)C(=O)O[CH]O + hydrogen atom ([H]),412.2
O-H,COC(N)C(=O)OC[O] + hydrogen atom ([H]),449.9